Isomers of C19H21N3S2 (calculated, isolated molecules, 298.15 K, ±0.3 kcal/mol)

isomer: ΔH relative to the lowest isomer listed (kcal/mol)
- C(#Cc1ccc[nH]1)c1ccc(SC[C@@]23CCCS[C@@H]2CCC3)nn1: 0.0
- C(#Cc1ccc[nH]1)c1ccc(SC[C@@]23CCCS[C@H]2CCC3)nn1: 0.7